Computed isomers of C7H12O3 (gas phase, 298.15 K, machine-learned potential, ±0.8 kJ/mol)

isomer: relative enthalpy (kJ/mol)
- CC(=O)[C@H]1CCC[C@@H](O)O1: 3
- CC(=O)[C@H]1CCC[C@H](O)O1: 0